## Electron affinities of radicals (computed, gas phase, 298.15 K, ±0.02 eV)

{"radical": "[CH2]C(=O)N1CCC(C=C)CC1=O", "anion": "C=CC1CCN(C([CH2-])=O)C(=O)C1", "electron_affinity_ev": 1.952}
{"radical": "C=CC1[CH]C(=O)N(C(C)=O)CC1", "anion": "C=CC1[CH-]C(=O)N(C(C)=O)CC1", "electron_affinity_ev": 2.218}